Tautomers (computed, isolated molecules, 298.15 K, machine-learned potential, ±1.7 kJ/mol):

tautomer A: tautomer B | ΔH (A to B) (kJ/mol) | ΔG (A to B) (kJ/mol) | B at equilibrium (%)
- CC(=O)COCC(=N)O: CC(=O)COCC(N)=O | -51.9 | -49.7 | >99
- CC(O)=COC=C(N)O: CC(=O)COCC(N)=O | -131.5 | -130.9 | >99
- CC(O)=COCC(=N)O: CC(=O)COCC(N)=O | -81.8 | -82.9 | >99
- C=C(O)COCC(N)=O: CC(=O)COCC(N)=O | -44.6 | -44.7 | >99
- C=C(O)COCCO: CC(=O)COCCO | -46.1 | -45.4 | >99
- CC(O)=COCCO: CC(=O)COCCO | -30.3 | -28.7 | >99
- C=C(O)COCCc1ccccc1: CC(=O)COCCc1ccccc1 | -49.0 | -50.8 | >99
- CC(O)=COCCc1ccccc1: CC(=O)COCCc1ccccc1 | -28.4 | -30.7 | >99